## Bonds broken and formed (computed, isolated molecules, 298.15 K, bond dissociation enthalpies in kcal/mol, from a machine-learned potential, ±0.5 kcal/mol)

Cc1ccc([SiH3])o1 + methane, C -> CCc1ccc([SiH3])o1 + hydrogen, [H][H]; broken C-H in Cc1ccc([SiH3])o1 86.9, C-H in methane, C 104.7; formed C-C in CCc1ccc([SiH3])o1 74.6, H-H in hydrogen, [H][H] 104.1; ΔH 191.6 - 178.7 = 12.9 kcal/mol

CNCC(=O)O + hydrogen fluoride, F -> O=C(O)CNCF + hydrogen, [H][H]; broken C-H in CNCC(=O)O 92.9, F-H in hydrogen fluoride, F 136.3; formed C-F in O=C(O)CNCF 112.0, H-H in hydrogen, [H][H] 104.1; ΔH 229.2 - 216.1 = 13.1 kcal/mol

NCc1cccc2cc(Cc3ccccc3)[nH]c12 + hydrogen chloride, Cl -> Clc1cccc2cc(Cc3ccccc3)[nH]c12 + methylamine, CN; broken C-C in NCc1cccc2cc(Cc3ccccc3)[nH]c12 99.6, Cl-H in hydrogen chloride, Cl 103.0; formed C-Cl in Clc1cccc2cc(Cc3ccccc3)[nH]c12 98.8, C-H in methylamine, CN 92.7; ΔH 202.6 - 191.5 = 11.1 kcal/mol

COc1ccc2nc(C#N)[nH]c2c1 + hydrogen sulfide, S -> methanethiol, CS + N#Cc1nc2ccc(O)cc2[nH]1; broken C-O in COc1ccc2nc(C#N)[nH]c2c1 63.8, S-H in hydrogen sulfide, S 90.9; formed C-S in methanethiol, CS 74.4, O-H in N#Cc1nc2ccc(O)cc2[nH]1 86.0; ΔH 154.7 - 160.4 = -5.7 kcal/mol